## Deprotonation enthalpy by substituent (computed, isolated molecules, 298.15 K, ±0.02 eV)

substituent: molecule, product, deprotonation enthalpy (eV)
mercapto: CC(=O)NC(N)C(=O)NCS, CC(=O)NC(N)C(=O)[N-]CS, 14.966
methyl: CCNC(=O)C(N)NC(C)=O, CC[N-]C(=O)C(N)NC(C)=O, 15.200
benzyl: CC(=O)NC(N)C(=O)NCCc1ccccc1, CC(=O)NC(N)C(=O)[N-]CCc1ccccc1, 15.001
methylthio: CSCNC(=O)C(N)NC(C)=O, CSC[N-]C(=O)C(N)NC(C)=O, 14.986
formyl: CC(=O)NC(N)C(=O)NCC=O, CC(=O)NC(N)C(=O)[N-]CC=O, 14.783
ethynyl: C#CCNC(=O)C(N)NC(C)=O, C#CC[N-]C(=O)C(N)NC(C)=O, 15.073
ethyl: CCCNC(=O)C(N)NC(C)=O, CCC[N-]C(=O)C(N)NC(C)=O, 15.289
dimethylamino: CC(=O)NC(N)C(=O)NCN(C)C, CC(=O)NC(N)C(=O)[N-]CN(C)C, 15.197
tert-butyl: CC(=O)NC(N)C(=O)NCC(C)(C)C, CC(=O)NC(N)C(=O)[N-]CC(C)(C)C, 15.225
acetamido: CC(=O)NCNC(=O)C(N)NC(C)=O, CC(=O)NC[N-]C(=O)C(N)NC(C)=O, 14.830
H: CNC(=O)C(N)NC(C)=O, C[N-]C(=O)C(N)NC(C)=O, 15.227
methylsulfonyl: CC(=O)NC(N)C(=O)NCS(C)(=O)=O, CC(=O)NC(N)C(=O)[N-]CS(C)(=O)=O, 14.618